## Conformers (calculated, isolated molecules, atoms numbered as in the SMILES, hydrogens last, from a machine-learned potential, ±0.4 kJ/mol)

### c1cnc2ccc3c(c2c1)CC[C@@H](CCc1cnncn1)CC3

| conformer | shape | energy above the lowest (kJ/mol) |
| --- | --- | --- |
| 1 | C12-C13-C14-C15 -58°; C13-C14-C15-C16 -55°; C14-C15-C16-C17 -71° | 0.0 |
| 2 | C12-C13-C14-C15 -174°; C13-C14-C15-C16 57°; C14-C15-C16-C17 72° | 0.3 |
| 3 | C12-C13-C14-C15 -171°; C13-C14-C15-C16 176°; C14-C15-C16-C17 96° | 2.0 |
| 4 | C12-C13-C14-C15 -170°; C13-C14-C15-C16 175°; C14-C15-C16-C17 -92° | 2.5 |
| 5 | C12-C13-C14-C15 62°; C13-C14-C15-C16 176°; C14-C15-C16-C17 95° | 3.4 |

### c1cnc2cncc(CSc3ccncn3)c2c1

| conformer | shape | energy above the lowest (kJ/mol) |
| --- | --- | --- |
| 1 | C7-C8-C9-S10 111°; C8-C9-S10-C11 -78°; C9-S10-C11-C12 170° | 0.0 |
| 2 | C7-C8-C9-S10 -109°; C8-C9-S10-C11 80°; C9-S10-C11-C12 -171° | 0.0 |
| 3 | C7-C8-C9-S10 -110°; C8-C9-S10-C11 81°; C9-S10-C11-C12 -172° | 0.0 |
| 4 | C7-C8-C9-S10 103°; C8-C9-S10-C11 176°; C9-S10-C11-C12 179° | 1.1 |
| 5 | C7-C8-C9-S10 -106°; C8-C9-S10-C11 -174°; C9-S10-C11-C12 179° | 1.2 |

### c1cnc2nc(CCC[C@@H]3CCC[C@@H]4CCC[C@H]34)nnc2c1

| conformer | shape | energy above the lowest (kJ/mol) |
| --- | --- | --- |
| 1 | N5-C6-C7-C8 -54°; C6-C7-C8-C9 -70°; C7-C8-C9-C10 70°; C8-C9-C10-C11 -176°; C9 on C10 equatorial; C15 on C14 equatorial; C17 on C18 axial | 0.0 |
| 2 | N5-C6-C7-C8 -121°; C6-C7-C8-C9 60°; C7-C8-C9-C10 -180°; C8-C9-C10-C11 -176°; C9 on C10 equatorial; C15 on C14 equatorial; C17 on C18 axial | 2.6 |
| 3 | N5-C6-C7-C8 106°; C6-C7-C8-C9 -66°; C7-C8-C9-C10 177°; C8-C9-C10-C11 -176°; C9 on C10 equatorial; C15 on C14 equatorial; C17 on C18 axial | 5.3 |
| 4 | N5-C6-C7-C8 58°; C6-C7-C8-C9 63°; C7-C8-C9-C10 -177°; C8-C9-C10-C11 -65°; C9 on C10 equatorial; C15 on C14 equatorial; C17 on C18 axial | 7.1 |
| 5 | N5-C6-C7-C8 91°; C6-C7-C8-C9 -175°; C7-C8-C9-C10 -59°; C8-C9-C10-C11 -60°; C9 on C10 equatorial; C15 on C14 equatorial; C17 on C18 axial | 7.4 |

### c1cnc2nc(CCC[C@@H]3CCC[C@H]4CCC[C@H]34)nnc2c1

| conformer | shape | energy above the lowest (kJ/mol) |
| --- | --- | --- |
| 1 | N5-C6-C7-C8 29°; C6-C7-C8-C9 64°; C7-C8-C9-C10 -176°; C8-C9-C10-C11 -146°; C9 on C10 axial; C15 on C14 equatorial; C17 on C18 equatorial | 0.0 |
| 2 | N5-C6-C7-C8 -103°; C6-C7-C8-C9 -178°; C7-C8-C9-C10 -74°; C8-C9-C10-C11 -78°; C9 on C10 axial; C15 on C14 equatorial; C17 on C18 equatorial | 7.2 |
| 3 | N5-C6-C7-C8 85°; C6-C7-C8-C9 -176°; C7-C8-C9-C10 74°; C8-C9-C10-C11 -142°; C9 on C10 axial; C15 on C14 equatorial; C17 on C18 equatorial | 7.7 |
| 4 | N5-C6-C7-C8 86°; C6-C7-C8-C9 -177°; C7-C8-C9-C10 98°; C8-C9-C10-C11 -57°; C9 on C10 axial; C15 on C14 equatorial; C17 on C18 equatorial | 10.3 |
| 5 | N5-C6-C7-C8 -167°; C6-C7-C8-C9 177°; C7-C8-C9-C10 -178°; C8-C9-C10-C11 -143°; C9 on C10 axial; C15 on C14 equatorial; C17 on C18 equatorial | 11.4 |

### c1cnc2nc(CO[C@@H]3CCCc4ccncc43)ccc2c1

| conformer | shape | energy above the lowest (kJ/mol) |
| --- | --- | --- |
| 1 | N5-C6-C7-O8 129°; C6-C7-O8-C9 -73°; C7-O8-C9-C10 -84° | 0.0 |
| 2 | N5-C6-C7-O8 -116°; C6-C7-O8-C9 68°; C7-O8-C9-C10 -169° | 1.0 |
| 3 | N5-C6-C7-O8 -172°; C6-C7-O8-C9 -172°; C7-O8-C9-C10 -76° | 2.3 |
| 4 | N5-C6-C7-O8 -122°; C6-C7-O8-C9 71°; C7-O8-C9-C10 54° | 2.4 |

### c1cnc2nc3c(nc2c1)CCCC3

| conformer | shape | energy above the lowest (kJ/mol) |
| --- | --- | --- |
| 1 | differs in other angles | 0.0 |
| 2 | differs in other angles | 10.3 |